Tautomers (calculated, gas phase, 298.15 K, ±0.6 kcal/mol)

{"tautomer_a": "CC(=O)C1C=CCCC1c1ccco1", "tautomer_b": "CC(O)=C1C=CCCC1c1ccco1", "delta_h_a_to_b_kcal_per_mol": 5.0, "delta_g_a_to_b_kcal_per_mol": 5.0}
{"tautomer_a": "CC(=O)C1C=CCCC1c1ccco1", "tautomer_b": "CC(=O)C1=CCCCC1c1ccco1", "delta_h_a_to_b_kcal_per_mol": -3.3, "delta_g_a_to_b_kcal_per_mol": -3.3}
{"tautomer_a": "CC(=O)C1C=CCCC1c1ccco1", "tautomer_b": "C=C(O)C1C=CCCC1c1ccco1", "delta_h_a_to_b_kcal_per_mol": 11.5, "delta_g_a_to_b_kcal_per_mol": 11.7}
{"tautomer_a": "CC(=O)C1C=CCCC1c1ccco1", "tautomer_b": "C=C(O)C1=CCCCC1c1ccco1", "delta_h_a_to_b_kcal_per_mol": 8.3, "delta_g_a_to_b_kcal_per_mol": 8.8}
{"tautomer_a": "CC(=O)C1CC=CCC1", "tautomer_b": "CC(O)=C1CC=CCC1", "delta_h_a_to_b_kcal_per_mol": 11.2, "delta_g_a_to_b_kcal_per_mol": 11.3}
{"tautomer_a": "CC(=O)C1CC=CCC1", "tautomer_b": "C=C(O)C1CC=CCC1", "delta_h_a_to_b_kcal_per_mol": 11.1, "delta_g_a_to_b_kcal_per_mol": 11.8}
{"tautomer_a": "CC(=O)C1CCC=CC1CC(=O)O", "tautomer_b": "C=C(O)C1CCC=CC1C=C(O)O", "delta_h_a_to_b_kcal_per_mol": 34.5, "delta_g_a_to_b_kcal_per_mol": 35.4}
{"tautomer_a": "CC(=O)C1CCC=CC1CC(=O)O", "tautomer_b": "CC(O)=C1CCC=CC1C=C(O)O", "delta_h_a_to_b_kcal_per_mol": 34.8, "delta_g_a_to_b_kcal_per_mol": 35.4}
{"tautomer_a": "CC(=O)C1CCC=CC1CC(=O)O", "tautomer_b": "C=C(O)C1CCC=CC1CC(=O)O", "delta_h_a_to_b_kcal_per_mol": 10.7, "delta_g_a_to_b_kcal_per_mol": 12.1}
{"tautomer_a": "CC(=O)C1CCC=CC1CC(=O)O", "tautomer_b": "CC(=O)C1CCC=CC1C=C(O)O", "delta_h_a_to_b_kcal_per_mol": 20.2, "delta_g_a_to_b_kcal_per_mol": 20.8}
{"tautomer_a": "CC(=O)C1CCC=CC1F", "tautomer_b": "CC(O)=C1CCC=CC1F", "delta_h_a_to_b_kcal_per_mol": 11.0, "delta_g_a_to_b_kcal_per_mol": 11.2}
{"tautomer_a": "CC(=O)C1CCC=CC1F", "tautomer_b": "C=C(O)C1CCC=CC1F", "delta_h_a_to_b_kcal_per_mol": 11.5, "delta_g_a_to_b_kcal_per_mol": 12.3}
{"tautomer_a": "CC(=O)CC1C=CCCC1B(O)O", "tautomer_b": "C=C(O)CC1C=CCCC1B(O)O", "delta_h_a_to_b_kcal_per_mol": 12.4, "delta_g_a_to_b_kcal_per_mol": 12.3}
{"tautomer_a": "CC(=O)CC1C=CCCC1B(O)O", "tautomer_b": "CC(O)=CC1C=CCCC1B(O)O", "delta_h_a_to_b_kcal_per_mol": 10.1, "delta_g_a_to_b_kcal_per_mol": 9.7}
{"tautomer_a": "CC(=O)CC1CC=CCC1", "tautomer_b": "C=C(O)CC1CC=CCC1", "delta_h_a_to_b_kcal_per_mol": 11.6, "delta_g_a_to_b_kcal_per_mol": 12.2}
{"tautomer_a": "CC(=O)CC1CC=CCC1", "tautomer_b": "CC(O)=CC1CC=CCC1", "delta_h_a_to_b_kcal_per_mol": 10.8, "delta_g_a_to_b_kcal_per_mol": 11.2}
{"tautomer_a": "CC(=O)CC1CCC=CC1c1ccccc1", "tautomer_b": "C=C(O)CC1CCC=CC1c1ccccc1", "delta_h_a_to_b_kcal_per_mol": 12.0, "delta_g_a_to_b_kcal_per_mol": 12.7}
{"tautomer_a": "CC(=O)CC1CCC=CC1c1ccccc1", "tautomer_b": "CC(O)=CC1CCC=CC1c1ccccc1", "delta_h_a_to_b_kcal_per_mol": 9.0, "delta_g_a_to_b_kcal_per_mol": 9.8}
{"tautomer_a": "CC(=O)NC1C=CCCC1", "tautomer_b": "CC(O)=NC1C=CCCC1", "delta_h_a_to_b_kcal_per_mol": 13.7, "delta_g_a_to_b_kcal_per_mol": 14.4}
{"tautomer_a": "CC(=O)NC1C=CCCC1", "tautomer_b": "C=C(O)NC1C=CCCC1", "delta_h_a_to_b_kcal_per_mol": 25.1, "delta_g_a_to_b_kcal_per_mol": 26.0}